# Bond strengths (computed, isolated molecules, 298.15 K, ±2 kJ/mol)

## CCC(=O)N(C)CSC

bond	radicals formed	bond dissociation enthalpy (kJ/mol)
C-H	[CH2]CC(=O)N(C)CSC + [H] (hydrogen atom)	427.9
C-H	[CH2]SCN(C)C(=O)CC + [H] (hydrogen atom)	398.0
C-H	C[CH]C(=O)N(C)CSC + [H] (hydrogen atom)	393.5
C-H	CCC(=O)N(C)[CH]SC + [H] (hydrogen atom)	390.1
C-H	[CH2]N(CSC)C(=O)CC + [H] (hydrogen atom)	388.6
C-N	CC[C]=O + C[N]CSC	381.3
C-N	CCC(=O)[N]CSC + [CH3] (methyl radical)	372.2
C-C	[CH3] (methyl radical) + [CH2]C(=O)N(C)CSC	363.1
C-C	[CH2]C (ethyl radical) + CSCN(C)[C]=O	356.3
C-N	CCC(=O)[N]C + [CH2]SC	348.8
C-S	CCC(=O)N(C)C[S] + [CH3] (methyl radical)	312.8
C-S	[CH2]N(C)C(=O)CC + C[S]	276.9

## COCNC(=O)CSC

bond	radicals formed	bond dissociation enthalpy (kJ/mol)
N-H	COC[N]C(=O)CSC + [H] (hydrogen atom)	459.9
C-N	COC[NH] + CSC[C]=O	414.5
C-N	[CH2]OC + CSCC([NH])=O	409.3
C-H	[CH2]OCNC(=O)CSC + [H] (hydrogen atom)	402.5
C-H	[CH2]SCC(=O)NCOC + [H] (hydrogen atom)	397.5
C-H	CO[CH]NC(=O)CSC + [H] (hydrogen atom)	395.8
C-H	COCNC(=O)[CH]SC + [H] (hydrogen atom)	373.9
C-O	[CH3] (methyl radical) + CSCC(=O)NC[O]	353.1
C-O	C[O] (methoxy radical) + [CH2]NC(=O)CSC	345.3
C-C	COCN[C]=O + [CH2]SC	340.9
C-S	COCNC(=O)C[S] + [CH3] (methyl radical)	313.4
C-S	[CH2]C(=O)NCOC + C[S]	297.1

## C#CC(CC)CF

bond	radicals formed	bond dissociation enthalpy (kJ/mol)
C-H	[C]#CC(CC)CF + [H] (hydrogen atom)	557.7
C-C	[C]#C + CC[CH]CF	520.4
C-F	C#CC([CH2])CC + [F] (fluorine atom)	476.2
C-H	C#CC(C[CH2])CF + [H] (hydrogen atom)	425.4
C-H	C#CC([CH]F)CC + [H] (hydrogen atom)	421.5
C-H	C#CC([CH]C)CF + [H] (hydrogen atom)	419.2
C-C	C#CC([CH2])CF + [CH3] (methyl radical)	381.4
C-H	C#C[C](CC)CF + [H] (hydrogen atom)	370.6
C-C	C#C[CH]CC + [CH2]F	336.8
C-C	C#C[CH]CF + [CH2]C (ethyl radical)	331.7

## c1snc2c1NCCC2

bond	radicals formed	bond dissociation enthalpy (kJ/mol)
C-H	[c]1snc2c1NCCC2 + [H] (hydrogen atom)	490.6
C-H	[CH]1CNc2csnc2C1 + [H] (hydrogen atom)	419.6
C-H	[CH]1CCc2nscc2N1 + [H] (hydrogen atom)	380.3
C-H	[CH]1CCNc2csnc21 + [H] (hydrogen atom)	363.8
N-H	c1snc2c1[N]CCC2 + [H] (hydrogen atom)	357.5